**Tautomers (computed, gas phase, 298.15 K, from a machine-learned potential, ±0.7 kcal/mol)**

tautomer A	tautomer B	ΔH (A to B) (kcal/mol)	ΔG (A to B) (kcal/mol)
CS(=O)(=O)c1cccc(S(=O)(=O)NCC=O)c1	CS(=O)(=O)c1cccc(S(=O)(=O)NC=CO)c1	4.8	5.2
CS(=O)(=O)COC(=O)NCC(F)(F)F	CS(=O)(=O)COC(O)=NCC(F)(F)F	18.2	18.2
COC(CNC(C)=O)=NCC#N	COC(CN=C(C)O)=NCC#N	13.2	13.5
COC(CNC(C)=O)=NCC#N	C=C(O)NCC(=NCC#N)OC	26.8	26.7
COC(=O)C1CCN(C(C)(C)C)C(=O)C1	COC(O)=C1C=C(O)N(C(C)(C)C)CC1	46.7	46.2
COC(=O)C1CCN(C(C)(C)C)C(=O)C1	COC(O)=C1CCN(C(C)(C)C)C(=O)C1	27.2	27.0
COC(=O)C1CCN(C(C)(C)C)C(=O)C1	COC(=O)C1C=C(O)N(C(C)(C)C)CC1	22.9	23.2